Computed bond lengths and angles of CC(C)[C@]1(F)CC[C@@H]2OCCCCC[C@@H]2O1 (isolated molecules, atoms numbered as in the SMILES, hydrogens last)

bond: length (Å)
C1-C2: 1.524
C2-C3: 1.523
C2-C4: 1.523
C4-F5: 1.409
C4-C6: 1.517
C6-C7: 1.521
C7-C8: 1.520
C8-O9: 1.419
O9-C10: 1.415
C10-C11: 1.525
C11-C12: 1.530
C12-C13: 1.537
C13-C14: 1.533
C14-C15: 1.518
C15-O16: 1.432
O16-C4: 1.384
C15-C8: 1.519
C1-H17: 1.090
C1-H18: 1.091
C1-H19: 1.087
C2-H20: 1.093
C3-H21: 1.089
C3-H22: 1.091
C3-H23: 1.088
C6-H24: 1.090
C6-H25: 1.088
C7-H26: 1.091
C7-H27: 1.091
C8-H28: 1.092
C10-H29: 1.090
C10-H30: 1.097
C11-H31: 1.093
C11-H32: 1.092
C12-H33: 1.092
C12-H34: 1.093
C13-H35: 1.095
C13-H36: 1.091
C14-H37: 1.090
C14-H38: 1.090
C15-H39: 1.095

angle: value (degrees)
C1-C2-C3: 111.1
C1-C2-C4: 112.0
C3-C2-C4: 112.0
C2-C4-F5: 106.9
C2-C4-C6: 116.2
C2-C4-O16: 106.9
F5-C4-C6: 106.6
F5-C4-O16: 107.8
C6-C4-O16: 112.1
C4-C6-C7: 110.2
C6-C7-C8: 110.3
C7-C8-O9: 110.9
C7-C8-C15: 111.2
O9-C8-C15: 108.4